Calculated geometry (isolated molecules, Å, at the energy minimum):

CC(=O)NC1C=C1, C5H7NO

14
CC(=O)NC1C=C1 C5H7NO
C 0.100 -2.049 -1.326
C -0.460 -0.687 -0.995
O -1.280 -0.136 -1.708
N 0.027 -0.119 0.142
C -0.361 1.195 0.585
C 0.676 2.152 1.066
C -0.066 1.604 1.984
H 0.645 -2.501 -0.500
H 0.769 -1.949 -2.179
H -0.720 -2.698 -1.620
H 0.726 -0.608 0.672
H -1.244 1.524 0.057
H 1.491 2.799 0.798
H -0.304 1.473 3.023

Rotational constants (GHz): 7.426, 1.511, 1.369

c1nc2c(s1)O[C@H]1CCCC[C@H]1C2, C10H13NOS

26
c1nc2c(s1)O[C@H]1CCCC[C@H]1C2 C10H13NOS
C -3.166 1.742 -2.066
N -2.469 0.658 -2.220
C -1.355 0.680 -1.411
C -1.231 1.799 -0.646
S -2.542 2.882 -0.922
O -0.252 2.098 0.230
C 0.563 0.956 0.574
C -0.092 0.139 1.673
C 0.853 -0.978 2.112
C 1.257 -1.860 0.935
C 1.844 -1.029 -0.205
C 0.915 0.105 -0.647
C -0.341 -0.411 -1.360
H -4.075 1.956 -2.605
H 1.478 1.407 0.962
H -0.332 0.796 2.509
H -1.032 -0.281 1.308
H 1.750 -0.532 2.552
H 0.384 -1.577 2.894
H 0.385 -2.416 0.584
H 1.988 -2.604 1.257
H 2.793 -0.598 0.125
H 2.068 -1.666 -1.063
H 1.451 0.750 -1.347
H -0.756 -1.284 -0.851
H -0.084 -0.732 -2.371

Rotational constants (GHz): 1.714, 0.485, 0.430

CC/C=C\C(=O)CC1CC1, C9H14O

24
CC/C=C\C(=O)CC1CC1 C9H14O
C -3.602 0.853 0.750
C -2.838 -0.472 0.737
C -1.742 -0.471 1.754
C -0.455 -0.144 1.563
C 0.141 0.259 0.267
O -0.521 0.644 -0.678
C 1.655 0.182 0.201
C 2.207 0.415 -1.173
C 3.565 -0.129 -1.512
C 2.329 -0.750 -2.109
H -3.994 1.073 1.743
H -4.439 0.819 0.055
H -2.940 1.664 0.453
H -3.525 -1.288 0.969
H -2.431 -0.637 -0.257
H -2.030 -0.752 2.763
H 0.230 -0.210 2.400
H 1.968 -0.796 0.579
H 2.045 0.913 0.918
H 1.932 1.357 -1.623
H 4.086 -0.685 -0.746
H 4.201 0.454 -2.160
H 2.025 -1.718 -1.737
H 2.131 -0.583 -3.156

Rotational constants (GHz): 3.619, 0.562, 0.528

CC(C)(C)CC(=N)OCC(F)(F)F, C8H14F3NO

27
CC(C)(C)CC(=N)OCC(F)(F)F C8H14F3NO
C 0.567 0.480 -2.349
C 0.724 1.072 -0.951
C 1.721 0.237 -0.151
C 1.241 2.505 -1.066
C -0.642 1.134 -0.237
C -1.247 -0.208 0.050
N -2.000 -0.919 -0.682
O -0.867 -0.662 1.268
C -1.331 -1.956 1.591
C -0.726 -2.308 2.925
F -1.086 -1.456 3.884
F 0.607 -2.324 2.879
F -1.135 -3.528 3.289
H 0.193 -0.543 -2.310
H 1.531 0.465 -2.860
H -0.121 1.076 -2.952
H 1.418 -0.808 -0.100
H 2.703 0.281 -0.624
H 1.815 0.607 0.870
H 0.534 3.133 -1.610
H 2.191 2.524 -1.601
H 1.398 2.942 -0.080
H -1.338 1.700 -0.859
H -0.525 1.665 0.709
H -2.192 -0.439 -1.554
H -1.014 -2.688 0.850
H -2.417 -1.982 1.669

Rotational constants (GHz): 1.559, 0.373, 0.345

N=C(C[C@H]1CO1)OCBr, C5H8BrNO2

17
N=C(C[C@H]1CO1)OCBr C5H8BrNO2
N -0.354 -1.596 0.383
C -0.725 -0.399 0.240
C -0.936 0.370 -1.032
C 0.351 0.614 -1.784
C 1.674 0.475 -1.182
O 1.148 -0.534 -2.059
O -0.956 0.399 1.327
C -0.664 -0.158 2.569
Br 1.232 0.024 3.001
H -0.199 -2.020 -0.526
H -1.611 -0.191 -1.680
H -1.404 1.325 -0.802
H 0.249 1.286 -2.630
H 1.761 0.172 -0.146
H 2.501 1.039 -1.591
H -1.195 0.416 3.314
H -0.872 -1.221 2.598

Rotational constants (GHz): 2.105, 0.615, 0.539